Conformers (calculated, isolated molecules, atoms numbered as in the SMILES, hydrogens last, machine-learned potential, ±0.004 eV):

[N-]=[N+]=N/C=C\CCO

conformer	shape	relative energy (eV)
1	N2-N3-C4-C5 -180°; C4-C5-C6-C7 -118°; C5-C6-C7-O8 -62°; C6-C7-O8-H15 176°	0.000
2	N2-N3-C4-C5 178°; C4-C5-C6-C7 91°; C5-C6-C7-O8 -58°; C6-C7-O8-H15 -35°	0.008
3	N2-N3-C4-C5 179°; C4-C5-C6-C7 92°; C5-C6-C7-O8 60°; C6-C7-O8-H15 -70°	0.012
4	N2-N3-C4-C5 -178°; C4-C5-C6-C7 -109°; C5-C6-C7-O8 -175°; C6-C7-O8-H15 -64°	0.014
5	N2-N3-C4-C5 177°; C4-C5-C6-C7 -3°; C5-C6-C7-O8 71°; C6-C7-O8-H15 -79°; hydrogen bond O8-H···N3 2.06 Å	0.022

COC(=O)c1ncccc1O

conformer	shape	relative energy (eV)
1	C1-O2-C3-O4 0°; O2-C3-C5-N6 0°; C9-C10-O11-H18 180°; hydrogen bond O11-H···O4 1.73 Å	0.000
2	C1-O2-C3-O4 0°; O2-C3-C5-N6 -180°; C9-C10-O11-H18 -180°	0.213
3	C1-O2-C3-O4 -162°; O2-C3-C5-N6 16°; C9-C10-O11-H18 173°; hydrogen bond O11-H···O4 1.70 Å	0.315

C(=C/c1ccco1)/C=N/Oc1ccccc1

conformer	shape	relative energy (eV)
1	C1-C2-C3-C4 -179°; C2-C1-C8-N9 -180°; C8-N9-O10-C11 -180°; N9-O10-C11-C12 1°	0.000
2	C1-C2-C3-C4 -26°; C2-C1-C8-N9 174°; C8-N9-O10-C11 180°; N9-O10-C11-C12 176°	0.067

C(=C\c1ccco1)/C=N/Oc1ccccc1

conformer	shape	relative energy (eV)
1	C1-C2-C3-C4 179°; C2-C1-C8-N9 180°; C8-N9-O10-C11 -180°; N9-O10-C11-C12 180°	0.000
2	C1-C2-C3-C4 0°; C2-C1-C8-N9 180°; C8-N9-O10-C11 180°; N9-O10-C11-C12 0°	0.051
3	C1-C2-C3-C4 -180°; C2-C1-C8-N9 0°; C8-N9-O10-C11 -180°; N9-O10-C11-C12 180°	0.121

C[C@@H]1[C@@H](CO)[C@@]1([N+](=O)[O-])C(F)(F)F

conformer	shape	relative energy (eV)
1	C2-C3-C4-O5 142°; C3-C4-O5-H21 179°; C3-C6-N7-O8 169°; C3-C6-C10-F11 26°	0.000
2	C2-C3-C4-O5 160°; C3-C4-O5-H21 -63°; C3-C6-N7-O8 -130°; C3-C6-C10-F11 177°	0.006
3	C2-C3-C4-O5 -82°; C3-C4-O5-H21 -174°; C3-C6-N7-O8 43°; C3-C6-C10-F11 54°	0.043
4	C2-C3-C4-O5 -86°; C3-C4-O5-H21 68°; C3-C6-N7-O8 44°; C3-C6-C10-F11 -66°	0.053
5	C2-C3-C4-O5 20°; C3-C4-O5-H21 156°; C3-C6-N7-O8 46°; C3-C6-C10-F11 80°	0.103

C1CC([C@@H]2C[C@H]2C2CCC2)C1

conformer	shape	relative energy (eV)
1	C2-C3-C4-C5 -93°; C5-C6-C7-C8 161°	0.000
2	C2-C3-C4-C5 164°; C5-C6-C7-C8 142°	0.018
3	C2-C3-C4-C5 36°; C5-C6-C7-C8 -93°	0.023
4	C2-C3-C4-C5 164°; C5-C6-C7-C8 161°	0.035
5	C2-C3-C4-C5 162°; C5-C6-C7-C8 152°	0.050